**Proton affinities (calculated, isolated molecules, 298.15 K, ±0.03 eV)**

C=CCOc1cccc(C(=O)O)c1

| ion formed | atom | proton affinity (eV) |
| --- | --- | --- |
| C=CCOc1cccc(C(O)=[OH+])c1 | O | 8.675 |
| C=CC[OH+]c1cccc(C(=O)O)c1 | O | 8.243 |

CC(=O)Nc1ccc2ccc(N(C)C)cc2n1

| ion formed | atom | proton affinity (eV) |
| --- | --- | --- |
| CC(=O)Nc1ccc2ccc(N(C)C)cc2[nH+]1 | N | 10.582 |
| CC(=O)Nc1ccc2ccc([NH+](C)C)cc2n1 | N | 9.803 |

C#Cc1ncsc1OC(OC)c1c(S(C)(=O)=O)noc1S(C)(=O)=O

| ion formed | atom | proton affinity (eV) |
| --- | --- | --- |
| C#Cc1[nH+]csc1OC(OC)c1c(S(C)(=O)=O)noc1S(C)(=O)=O | N | 9.710 |
| C#Cc1ncsc1OC([OH+]C)c1c(S(C)(=O)=O)noc1S(C)(=O)=O | O | 8.811 |
| C#Cc1ncsc1[OH+]C(OC)c1c(S(C)(=O)=O)noc1S(C)(=O)=O | O | 8.688 |
| C#Cc1ncsc1OC(OC)c1c(S(C)(=O)=O)noc1S(C)(=O)=[OH+] | O | 8.665 |
| C#Cc1ncsc1OC(OC)c1c(S(C)(=O)=[OH+])noc1S(C)(=O)=O | O | 8.632 |
| C#Cc1ncsc1OC(OC)c1c(S(C)(=O)=O)[nH+]oc1S(C)(=O)=O | N | 8.549 |

O=C(OC(F)F)C1(CO)OCCC(O)C1Cl

| ion formed | atom | proton affinity (eV) |
| --- | --- | --- |
| OCC1(C(=[OH+])OC(F)F)OCCC(O)C1Cl | O | 8.580 |
| O=C(OC(F)F)C1(CO)[OH+]CCC(O)C1Cl | O | 8.350 |

CSc1cccc2ccc(C(C)=O)cc12

| ion formed | atom | proton affinity (eV) |
| --- | --- | --- |
| CSc1cccc2ccc(C(C)=[OH+])cc12 | O | 9.216 |
| C[SH+]c1cccc2ccc(C(C)=O)cc12 | S | 8.823 |

Cc1ccc2cc(CN)oc2c1

| ion formed | atom | proton affinity (eV) |
| --- | --- | --- |
| Cc1ccc2cc(C[NH3+])oc2c1 | N | 9.516 |